Computed reaction energies (gas phase, 298.15 K, ±0.6 kcal/mol)

| reaction | type | ΔH (kcal/mol) |
| --- | --- | --- |
| C1CC2CSCNC2N1 + chlorine (ClCl) → ClC12CCNC1NCSC2 + hydrogen chloride (Cl) | chlorination of a saturated carbon | -33.1 |
| C1CC2CSCNC2N1 + hydrogen peroxide (OO) → O=S1CNC2NCCC2C1 + water (O) | oxidation of the sulfur atom with hydrogen peroxide | -53.8 |
| C1CC2CSCNC2N1 + chlorine (ClCl) → ClC1CNC2NCSCC12 + hydrogen chloride (Cl) | chlorination of a saturated carbon | -30.4 |
| C1CC2CSNC2CN1 + chlorine (ClCl) → ClC1SNC2CNCCC21 + hydrogen chloride (Cl) | chlorination of a saturated carbon | -27.5 |
| C1CC2CSNC2CN1 + chlorine (ClCl) → ClC12CNCCC1CSN2 + hydrogen chloride (Cl) | chlorination of a saturated carbon | -32.8 |
| C1CC2CSSC2C1 + chlorine (ClCl) → ClC12CCCC1SSC2 + hydrogen chloride (Cl) | chlorination of a saturated carbon | -29.0 |
| C1CC2CSSC2C1 + hydrogen ([H][H]) → SCC1CCCC1S | cleavage of the disulfide with hydrogen | -10.5 |
| C1CC2CSSC2C1 + chlorine (ClCl) → ClC1CC2CSSC2C1 + hydrogen chloride (Cl) | chlorination of a saturated carbon | -33.5 |
| C1CC2Cc3nnoc3CCC2NCN1 + chlorine (ClCl) → ClC12CCc3onnc3CC1CCNCN2 + hydrogen chloride (Cl) | chlorination of a saturated carbon | -33.7 |
| C1CC2Cc3nnoc3CCC2NCN1 + chlorine (ClCl) → ClC12CCNCNC1CCc1onnc1C2 + hydrogen chloride (Cl) | chlorination of a saturated carbon | -31.4 |